Geometry and vibrations (calculated, gas phase, Å, at the energy minimum):

CO/C=N\C(=O)CN, C4H8N2O2:

16
CO/C=N\C(=O)CN C4H8N2O2
O -1.42 -0.83 1.84
C 0.75 -0.14 -1.55
H -2.83 -1.37 0.55
H -0.24 0.87 1.96
O -0.28 1.66 -0.34
C -0.17 -0.20 2.10
H 1.07 -1.06 -1.05
H 0.06 -0.44 3.14
N -1.42 -0.33 -0.47
H 1.59 1.54 -2.28
C -1.89 -0.82 0.59
C -0.33 0.50 -0.69
N 1.90 0.69 -1.83
H 2.32 0.99 -0.96
H 0.61 -0.61 1.46
H 0.28 -0.45 -2.48

Harmonic vibrations (cm^-1): 48, 63, 94, 155, 201, 252, 260, 296, 368, 495, 563, 657, 770, 833, 922, 934, 950, 992, 1117, 1168, 1182, 1186, 1213, 1278, 1381, 1393, 1442, 1467, 1479, 1507, 1513, 1680, 1743, 1755, 3046, 3051, 3094, 3140, 3180, 3181, 3510, 3585
Zero-point energy: 81.7 kcal/mol
Entropy at 298.15 K (vibrations below 60 cm^-1 counted as 60): 395.1 J/(mol K)
Rotational constants (GHz): 3.901, 1.266, 1.178

CO/C=N/C(=O)COC(C)=O, C6H9NO4:

20
CO/C=N/C(=O)COC(C)=O C6H9NO4
O 0.16 1.36 -3.32
C -0.54 -0.99 0.62
H -1.47 -0.42 0.59
H -1.61 0.29 -3.56
H -0.77 0.86 -5.04
H 0.16 -1.16 4.47
H 1.08 1.74 -1.58
N 0.01 -0.06 -1.53
C 0.49 -0.28 -0.23
O 1.59 -0.00 0.17
H 1.64 -0.42 3.87
H 0.40 0.60 4.65
C 0.44 1.01 -2.08
O -0.48 1.02 2.27
C -0.06 -0.03 2.68
C 0.57 -0.26 4.02
H -0.14 -0.54 -4.12
C -0.65 0.43 -4.05
H -0.72 -1.98 0.21
O -0.09 -1.17 1.95

Harmonic vibrations (cm^-1): 30, 52, 62, 86, 109, 126, 160, 190, 277, 296, 323, 361, 381, 481, 576, 600, 628, 666, 792, 863, 950, 963, 1010, 1028, 1056, 1072, 1118, 1182, 1186, 1216, 1276, 1298, 1327, 1384, 1409, 1422, 1463, 1475, 1482, 1488, 1496, 1506, 1672, 1780, 1810, 3068, 3068, 3081, 3141, 3145, 3152, 3154, 3184, 3187
Zero-point energy: 97.6 kcal/mol
Entropy at 298.15 K (vibrations below 60 cm^-1 counted as 60): 460.0 J/(mol K)
Rotational constants (GHz): 3.373, 0.463, 0.455

CO/C=N/C(=O)COc1ccccc1, C10H11NO3:

25
CO/C=N/C(=O)COc1ccccc1 C10H11NO3
C 1.16 -2.12 -2.21
C -1.30 -0.24 1.76
C -0.12 -1.58 -2.24
H -1.97 -0.86 1.19
H 0.94 0.20 3.06
C 0.69 0.44 -1.21
C 1.98 -0.10 -1.19
O -2.84 1.46 0.18
H 0.36 -0.76 4.45
C -1.64 1.49 0.35
O -0.82 -0.87 2.82
H -1.37 0.09 -1.78
H -0.94 -2.15 -2.64
H -1.22 2.26 -1.60
N -0.98 0.96 1.45
C -0.36 -0.30 -1.74
C 0.08 -0.10 3.64
H 2.78 0.50 -0.78
H 3.21 -1.78 -1.66
C 2.21 -1.37 -1.69
H -0.43 0.79 4.02
C -0.73 2.23 -0.62
H -0.61 3.25 -0.26
H 1.34 -3.12 -2.60
O 0.57 1.70 -0.70

Harmonic vibrations (cm^-1): 24, 30, 57, 80, 97, 160, 179, 210, 266, 274, 315, 374, 390, 422, 502, 520, 577, 601, 623, 654, 703, 717, 766, 803, 839, 904, 946, 962, 981, 998, 1013, 1014, 1041, 1048, 1103, 1111, 1171, 1186, 1198, 1214, 1218, 1272, 1292, 1333, 1338, 1363, 1384, 1406, 1476, 1486, 1494, 1495, 1507, 1535, 1637, 1652, 1687, 1757, 3062, 3066, 3122, 3146, 3149, 3184, 3186, 3191, 3204, 3209, 3214
Zero-point energy: 124.6 kcal/mol
Entropy at 298.15 K (vibrations below 60 cm^-1 counted as 60): 478.3 J/(mol K)
Rotational constants (GHz): 0.921, 0.512, 0.424